Acidities of CC(=O)Oc1ccc2ccc(C(C)(C)C)nc2c1 (calculated, gas phase, 298.15 K, ±0.7 kcal/mol)

| ion formed | atom | deprotonation enthalpy (kcal/mol) |
| --- | --- | --- |
| [CH2-]C(=O)Oc1ccc2ccc(C(C)(C)C)nc2c1 | C | 358.5 |